# Reaction thermochemistry (computed, isolated molecules, 298.15 K, ±2 to 5 kJ/mol)

reaction: ΔH (kJ/mol)
- O=C(O)C1CCC(OCc2cccc3cccnc23)C1F + O[N+](=O)[O-] = O=C(O)C1CCC(OCc2cccc3cc([N+](=O)[O-])cnc23)C1F + O: -121
- O=C(O)C1CCC(OCc2cccc3cccnc23)C1F + CN = CNC(=O)C1CCC(OCc2cccc3cccnc23)C1F + O: -29
- O=C(O)C1CCC1Cl + [H][H] = O=C(O)CCCCCl: -135
- O=C(O)C1CCC1Cl + ClCl = O=C(O)C1(Cl)CCC1Cl + Cl: -111
- O=C(O)C1CCC2CSCOC21 + C = CC1CCC2CSCOC12 + O=CO: 38
- O=C(O)C1CCC2CSCOC21 + OO = O=C(O)C1CCC2CS(=O)COC21 + O: -206
- O=C(O)C1CCCC2CCc3ccccc3C21 + O[N+](=O)[O-] = O=C(O)C1CCCC2CCc3ccc([N+](=O)[O-])cc3C21 + O: -132
- O=C(O)C1CCCC2CCc3ccccc3C21 + O[N+](=O)[O-] = O=C(O)C1CCCC2CCc3cc([N+](=O)[O-])ccc3C21 + O: -132